Computed acidities of NC(=O)c1cc(S)c(F)o1 (gas phase, 298.15 K, ±0.5 kcal/mol):

ion formed,atom,deprotonation enthalpy (kcal/mol)
NC(=O)c1cc([S-])c(F)o1,S,331.4
[NH-]C(=O)c1cc(S)c(F)o1,N,349.3